**Conformers, calculated (gas phase, atoms numbered as in the SMILES, hydrogens last, ±0.4 kJ/mol)**

**OCc1ccnc(C(F)F)n1**

{"conformer": "1", "shape": "H12-O1-C2-C3 -1°; O1-C2-C3-C4 -179°; N6-C7-C8-F9 120°; hydrogen bond O1-H···N11 2.02 Å", "energy_above_the_lowest_kj_per_mol": 0.00}
{"conformer": "2", "shape": "H12-O1-C2-C3 1°; O1-C2-C3-C4 179°; N6-C7-C8-F9 -58°; hydrogen bond O1-H···N11 2.02 Å", "energy_above_the_lowest_kj_per_mol": 3.12}
{"conformer": "3", "shape": "H12-O1-C2-C3 179°; O1-C2-C3-C4 0°; N6-C7-C8-F9 118°", "energy_above_the_lowest_kj_per_mol": 3.75}
{"conformer": "4", "shape": "H12-O1-C2-C3 179°; O1-C2-C3-C4 0°; N6-C7-C8-F9 -63°", "energy_above_the_lowest_kj_per_mol": 5.17}

**COCN(C)/C=C/CC#N**

{"conformer": "1", "shape": "C1-O2-C3-N4 -67°; O2-C3-N4-C5 -61°; C3-N4-C6-C7 -160°; C6-C7-C8-C9 -5°", "energy_above_the_lowest_kj_per_mol": 0.00}
{"conformer": "2", "shape": "C1-O2-C3-N4 -67°; O2-C3-N4-C5 -60°; C3-N4-C6-C7 -159°; C6-C7-C8-C9 -119°", "energy_above_the_lowest_kj_per_mol": 2.69}
{"conformer": "3", "shape": "C1-O2-C3-N4 67°; O2-C3-N4-C5 61°; C3-N4-C6-C7 159°; C6-C7-C8-C9 -114°", "energy_above_the_lowest_kj_per_mol": 3.55}
{"conformer": "4", "shape": "C1-O2-C3-N4 180°; O2-C3-N4-C5 -67°; C3-N4-C6-C7 -154°; C6-C7-C8-C9 -3°", "energy_above_the_lowest_kj_per_mol": 4.58}
{"conformer": "5", "shape": "C1-O2-C3-N4 178°; O2-C3-N4-C5 -69°; C3-N4-C6-C7 -154°; C6-C7-C8-C9 115°", "energy_above_the_lowest_kj_per_mol": 6.75}